Calculated conformers (isolated molecules, atoms numbered as in the SMILES, hydrogens last, ±0.004 eV):

**CC(C)(C)c1cnccc1[N+](=O)[O-]**

conformer	shape	ΔE (eV)
1	C1-C2-C5-C6 99°; C9-C10-N11-O12 66°	0.000
2	C1-C2-C5-C6 169°; C9-C10-N11-O12 96°	0.047

**CC(C)c1ccncc1Br**

conformer	shape	ΔE (eV)
1	C1-C2-C4-C5 78°	0.000
2	C1-C2-C4-C5 -116°	0.075

**CC(C)c1ccncc1C(=O)O**

conformer	shape	ΔE (eV)
1	C1-C2-C4-C5 -90°; C8-C9-C10-O11 160°; C9-C10-O12-H23 178°	0.000
2	C1-C2-C4-C5 82°; C8-C9-C10-O11 29°; C9-C10-O12-H23 178°	0.063
3	C1-C2-C4-C5 131°; C8-C9-C10-O11 143°; C9-C10-O12-H23 176°	0.107
4	C1-C2-C4-C5 -135°; C8-C9-C10-O11 46°; C9-C10-O12-H23 177°	0.169

**CC(C)c1ccncc1Cc1ccccc1**

conformer	shape	ΔE (eV)
1	C1-C2-C4-C5 72°; C8-C9-C10-C11 -111°; C9-C10-C11-C12 -133°	0.000
2	C1-C2-C4-C5 -57°; C8-C9-C10-C11 -111°; C9-C10-C11-C12 -142°	0.004
3	C1-C2-C4-C5 -87°; C8-C9-C10-C11 -107°; C9-C10-C11-C12 34°	0.023

**CC(C)c1ccncc1O**

conformer	shape	ΔE (eV)
1	C1-C2-C4-C5 62°; C8-C9-O10-H21 0°	0.000
2	C1-C2-C4-C5 -22°; C8-C9-O10-H21 179°	0.025
3	C1-C2-C4-C5 116°; C8-C9-O10-H21 180°	0.079

**CC(C)c1ccncc1S**

conformer	shape	ΔE (eV)
1	C1-C2-C4-C5 90°; C8-C9-S10-H21 -128°	0.000
2	C1-C2-C4-C5 -113°; C8-C9-S10-H21 8°	0.043
3	C1-C2-C4-C5 -118°; C8-C9-S10-H21 90°	0.103